Computed positions (Å) and forces (meV/Å, ±9), a distorted molecule. Atoms in the order of the SMILES, hydrogens last

CO/C(CCCO)=N\CS:

Energy above the relaxed shape: 827 meV

C1: at (-0.685, -1.241, -2.171); force (-868, -1233, -2259)
O2: at (0.427, -0.795, -1.474); force (-551, 1311, 1400)
C3: at (0.267, 0.363, -0.658); force (-2733, -2839, -2472)
C4: at (-1.181, 0.912, -0.411); force (3194, 2175, -1383)
C5: at (-1.831, 0.253, 0.717); force (-776, -2040, 1209)
C6: at (-0.879, 0.120, 1.951); force (-527, -900, -2076)
O7: at (-0.292, 1.330, 2.290); force (615, 203, 194)
N8: at (1.295, 0.767, -0.135); force (1680, 2300, 1404)
C9: at (2.569, 0.166, -0.354); force (251, -1627, -338)
S10: at (2.765, -1.261, 0.809); force (204, 443, 36)
H11: at (-0.325, -2.121, -2.761); force (-382, 474, 750)
H12: at (-1.613, -1.540, -1.621); force (1060, 348, 55)
H13: at (-0.975, -0.535, -2.969); force (-54, 42, 457)
H14: at (-1.767, 0.910, -1.328); force (81, -158, 1)
H15: at (-0.935, 2.008, -0.202); force (-663, -1342, -19)
H16: at (-2.739, 0.803, 0.953); force (-30, 65, 280)
H17: at (-2.173, -0.799, 0.426); force (451, 1222, 409)
H18: at (-0.220, -0.774, 1.723); force (-14, 1284, 424)
H19: at (-1.483, -0.144, 2.759); force (-863, -569, 1406)
H20: at (0.425, 1.502, 1.671); force (146, -38, -181)
H21: at (2.782, -0.308, -1.356); force (-629, 684, 881)
H22: at (3.328, 0.883, -0.138); force (483, 356, 112)
H23: at (2.944, -0.516, 1.922); force (-75, -166, -288)